Geometry and vibrations of CC(C)(C)[C@@H]1C(=O)NC(=O)[C@H]1OC(F)(F)F, C9H12F3NO3 (calculated, gas phase, Å, at the energy minimum):

28
CC(C)(C)[C@@H]1C(=O)NC(=O)[C@H]1OC(F)(F)F C9H12F3NO3
C -1.297 0.524 -1.638
C 0.131 0.682 -1.118
C 0.239 1.970 -0.302
C 1.100 0.778 -2.297
C 0.523 -0.519 -0.230
C 0.297 -1.879 -0.886
O 0.560 -2.223 -2.009
N -0.264 -2.718 0.064
C -0.470 -2.141 1.299
O -0.812 -2.713 2.296
C -0.189 -0.642 1.121
O 0.656 -0.159 2.164
C 0.059 0.445 3.212
F 1.006 0.789 4.062
F -0.822 -0.328 3.833
F -0.599 1.554 2.844
H -1.396 -0.362 -2.264
H -1.567 1.391 -2.240
H -2.022 0.458 -0.823
H 1.232 2.077 0.136
H 0.062 2.825 -0.955
H -0.493 2.012 0.502
H 2.123 0.914 -1.942
H 1.068 -0.112 -2.919
H 0.842 1.644 -2.908
H 1.595 -0.460 -0.019
H -0.421 -3.698 -0.112
H -1.142 -0.111 1.129

Harmonic vibrations (cm^-1): 13, 27, 64, 96, 119, 140, 161, 198, 220, 241, 257, 272, 280, 317, 330, 374, 400, 424, 437, 454, 503, 536, 609, 624, 625, 637, 673, 677, 718, 748, 803, 881, 915, 938, 954, 957, 968, 989, 1047, 1058, 1108, 1132, 1187, 1202, 1213, 1248, 1268, 1273, 1290, 1297, 1313, 1339, 1356, 1381, 1406, 1408, 1413, 1438, 1488, 1492, 1500, 1514, 1519, 1530, 1808, 1855, 3029, 3034, 3039, 3042, 3083, 3101, 3103, 3111, 3118, 3135, 3151, 3616
Zero-point energy: 134.7 kcal/mol
Entropy at 298.15 K (vibrations below 60 cm^-1 counted as 60): 517.6 J/(mol K)
Rotational constants (GHz): 0.786, 0.415, 0.311